Electron affinities of radicals, calculated (gas phase, 298.15 K, ±0.6 kcal/mol)

radical                                          anion                                             electron affinity (kcal/mol)
[C]#CNC(=O)c1nc(Br)no1                           [C-]#CNC(=O)c1nc(Br)no1                           79.8
C#C[N]C(=O)c1nc(Br)no1                           C#C[N-]C(=O)c1nc(Br)no1                           87.1
O=C([N]c1nnns1)NC1CCCC1                          O=C([N-]c1nnns1)NC1CCCC1                          85.4
O=C([N]C1CCCC1)Nc1nnns1                          O=C([N-]C1CCCC1)Nc1nnns1                          84.1
[NH]C(=O)C1OC1CF                                 [NH-]C(=O)C1OC1CF                                 77.7
NC(=O)[C]1OC1CF                                  NC(=O)[C-]1OC1CF                                  40.5
[CH2]C(=O)C1(NC(=O)c2ccccc2)OC1C(=O)CN(C)CB(O)O  [CH2-]C(=O)C1(NC(=O)c2ccccc2)OC1C(=O)CN(C)CB(O)O  68.4
CC(=O)C1([N]C(=O)c2ccccc2)OC1C(=O)CN(C)CB(O)O    CC(=O)C1([N-]C(=O)c2ccccc2)OC1C(=O)CN(C)CB(O)O    94.8
CC(=O)C1(NC(=O)c2ccccc2)O[C]1C(=O)CN(C)CB(O)O    CC(=O)C1(NC(=O)c2ccccc2)O[C-]1C(=O)CN(C)CB(O)O    56.0
CC(=O)C1(NC(=O)c2ccccc2)OC1C(=O)[CH]N(C)CB(O)O   CC(=O)C1(NC(=O)c2ccccc2)OC1C(=O)[CH-]N(C)CB(O)O   44.6
CC(=O)C1(NC(=O)c2ccccc2)OC1C(=O)CN(C)CB([O])O    CC(=O)C1(NC(=O)c2ccccc2)OC1C(=O)CN(C)CB([O-])O    84.3
C[N+]([O-])=Cc1ccc([NH])cc1                      C[N+]([O-])=Cc1ccc([NH-])cc1                      46.4
C1=N[N]C(Cc2ccccc2)=C1                           c1ccc(Cc2ccn[n-]2)cc1                             69.2
[O]B(O)c1ccc(S)cc1                               [O-]B(O)c1ccc(S)cc1                               79.2
OB(O)c1ccc([S])cc1                               OB(O)c1ccc([S-])cc1                               60.7
[CH2]C(=O)Nc1ccc(-c2ccccc2)nn1                   [CH2-]C(=O)Nc1ccc(-c2ccccc2)nn1                   53.2
CC(=O)[N]c1ccc(-c2ccccc2)nn1                     CC(=O)[N-]c1ccc(-c2ccccc2)nn1                     72.8
CN(C)C=CC(=O)[CH]P(C)C                           CN(C)C=CC(=O)[CH-]P(C)C                           45.2
[C]#Cc1cc2cccc(Cc3ccccc3)c2[nH]1                 [C-]#Cc1cc2cccc(Cc3ccccc3)c2[nH]1                 71.1
C#CC1=Cc2cccc(Cc3ccccc3)c2[N]1                   C#Cc1cc2cccc(Cc3ccccc3)c2[n-]1                    65.9